A distorted molecule, calculated positions (Å), relaxed positions (Å), forces (kcal/mol/Å, ±0.2) and work on the way back, half of force times distance (kcal/mol). Atoms in the order of the SMILES, hydrogens last

# C=C(CO/C=C\C(C)=O)N(C)C

Positions:
C1 2.049 -1.523 -1.466
C2 1.413 -0.861 -0.481
C3 0.339 -1.576 0.293
O4 -0.880 -0.833 0.393
C5 -1.460 -0.547 -0.791
C6 -2.648 0.158 -1.046
C7 -3.447 0.731 0.128
C8 -3.025 0.634 1.571
O9 -4.477 1.301 -0.185
N10 1.631 0.466 -0.146
C11 2.677 1.144 -0.877
C12 1.566 0.831 1.259
H13 1.730 -2.519 -1.727
H14 2.876 -1.104 -2.015
H15 0.638 -1.750 1.325
H16 0.147 -2.541 -0.176
H17 -0.932 -0.911 -1.665
H18 -2.967 0.287 -1.931
H19 -2.938 -0.410 1.871
H20 -2.042 1.082 1.706
H21 -3.762 1.144 2.184
H22 3.671 0.722 -0.676
H23 2.484 1.074 -1.945
H24 2.679 2.193 -0.592
H25 1.565 1.916 1.334
H26 0.647 0.465 1.705
H27 2.422 0.446 1.829

Relaxed positions:
C1 2.049 -1.523 -1.466
C2 1.413 -0.861 -0.481
C3 0.339 -1.576 0.293
O4 -0.880 -0.833 0.393
C5 -1.460 -0.547 -0.791
C6 -2.605 0.140 -0.926
C7 -3.447 0.731 0.128
C8 -3.025 0.634 1.571
O9 -4.477 1.301 -0.185
N10 1.631 0.466 -0.146
C11 2.677 1.144 -0.877
C12 1.566 0.831 1.259
H13 1.730 -2.519 -1.727
H14 2.876 -1.104 -2.015
H15 0.638 -1.750 1.325
H16 0.147 -2.541 -0.176
H17 -0.932 -0.911 -1.665
H18 -2.967 0.287 -1.931
H19 -2.938 -0.410 1.871
H20 -2.042 1.082 1.706
H21 -3.762 1.144 2.184
H22 3.671 0.722 -0.676
H23 2.484 1.074 -1.945
H24 2.679 2.193 -0.592
H25 1.565 1.916 1.334
H26 0.647 0.465 1.705
H27 2.422 0.446 1.829

Forces:
C1 -0.6 0.2 1.2
C2 0.5 -0.1 -1.1
C3 0.9 -0.6 -1.3
O4 -13.1 7.7 -3.0
C5 -44.6 24.4 -38.2
C6 105.6 -47.6 228.0
C7 -1.1 -2.5 -46.3
C8 5.1 -4.6 -4.0
O9 -5.9 4.0 8.9
N10 0.2 -0.3 -0.1
C11 0.4 -0.6 0.5
C12 0.5 -0.2 0.3
H13 -0.2 -0.1 -0.1
H14 0.4 0.3 -0.3
H15 -0.4 0.3 0.1
H16 -0.1 0.3 0.1
H17 4.8 -3.0 1.2
H18 -50.9 20.6 -143.5
H19 0.0 0.7 -0.1
H20 0.2 0.1 0.1
H21 -0.6 0.2 -1.8
H22 -0.4 0.4 0.0
H23 0.0 0.1 -0.3
H24 -0.1 0.0 -0.1
H25 -0.1 0.2 0.1
H26 0.0 0.0 0.0
H27 -0.4 0.1 -0.2

Work:
C1 0.0
C2 0.0
C3 0.0
O4 0.0
C5 0.0
C6 16.4
C7 0.0
C8 0.0
O9 0.0
N10 0.0
C11 0.0
C12 0.0
H13 0.0
H14 0.0
H15 0.0
H16 0.0
H17 0.0
H18 0.0
H19 0.0
H20 0.0
H21 0.0
H22 0.0
H23 0.0
H24 0.0
H25 0.0
H26 0.0
H27 0.0

Sum of the work: 16.4 kcal/mol. Energy above the relaxed shape: 15.4 kcal/mol